Acidities, calculated (isolated molecules, 298.15 K, machine-learned potential, ±2 kJ/mol)

O=C(O)C(C(=O)O)C1CCC1:

| ion formed | atom | deprotonation enthalpy (kJ/mol) |
| --- | --- | --- |
| O=C([O-])C(C(=O)O)C1CCC1 | O | 1338.5 |
| O=C(O)[C-](C(=O)O)C1CCC1 | C | 1387.5 |

C#CCOC(=O)C(O)S(C)(=O)=O:

| ion formed | atom | deprotonation enthalpy (kJ/mol) |
| --- | --- | --- |
| C#CCOC(=O)C([O-])S(C)(=O)=O | O | 1421.2 |
| C#CCOC(=O)[C-](O)S(C)(=O)=O | C | 1446.2 |
| C#CCOC(=O)C(O)S([CH2-])(=O)=O | C | 1481.4 |
| [C-]#CCOC(=O)C(O)S(C)(=O)=O | C | 1501.3 |